Calculated positions (Å), a relaxed molecule. Atoms in the order of the SMILES, hydrogens last

C#CCCN(C=O)CCl:

17
C#CCCN(C=O)CCl
C 0.995 1.653 2.157
C 0.751 0.517 1.834
C 0.426 -0.847 1.420
C -0.636 -0.881 0.323
N -0.192 -0.202 -0.884
C 0.553 -0.895 -1.792
O 0.947 -2.028 -1.620
C -0.675 1.091 -1.187
Cl -2.388 1.074 -1.785
H 1.221 2.645 2.459
H 1.323 -1.346 1.054
H 0.065 -1.412 2.280
H -0.851 -1.916 0.067
H -1.555 -0.402 0.655
H 0.776 -0.311 -2.697
H -0.679 1.722 -0.307
H -0.083 1.537 -1.978